## Computed deprotonation enthalpies of CC1CCCC1NO (isolated molecules, 298.15 K, machine-learned potential, ±1.9 kJ/mol)

| ion formed | atom | deprotonation enthalpy (kJ/mol) |
| --- | --- | --- |
| CC1CCCC1N[O-] | O | 1573 |
| CC1CCCC1[N-]O | N | 1616 |